# Reaction thermochemistry, calculated (gas phase, 298.15 K, from a machine-learned potential, ±3 kJ/mol)

reaction	heat of reaction (kJ/mol)
ON=Cc1ccccc1 + hydrogen, [H][H] -> ONCc1ccccc1	-48
ON=Cc1ccccc1 + nitric acid, O[N+](=O)[O-] -> O=[N+]([O-])c1cccc(C=NO)c1 + water, O	-125
ON=Cc1ccco1 + nitric acid, O[N+](=O)[O-] -> O=[N+]([O-])c1coc(C=NO)c1 + water, O	-110
ON=Cc1ccco1 + hydrogen, [H][H] -> ONCc1ccco1	-49